## Conformers (computed, gas phase, atoms numbered as in the SMILES, hydrogens last, ±0.1 kcal/mol)

### FC(F)[C@@H]1CCC=C[C@H]1[C@@H]1CO1

conformer	shape	relative energy (kcal/mol)
1	F1-C2-C4-C5 -61°; C8-C9-C10-C11 -91°	0.00
2	F1-C2-C4-C5 59°; C8-C9-C10-C11 33°	1.93
3	F1-C2-C4-C5 -164°; C8-C9-C10-C11 -78°	2.57
4	F1-C2-C4-C5 -172°; C8-C9-C10-C11 -75°	3.33

### FC(F)[C@@H]1CCC=C[C@@H]1F

conformer	shape	relative energy (kcal/mol)
1	F1-C2-C4-C5 -61°	0.00
2	F1-C2-C4-C5 -74°	2.31
3	F1-C2-C4-C5 54°	3.01
4	F1-C2-C4-C5 58°	3.05
5	F1-C2-C4-C5 -160°	5.91

### FC(F)[C@@H]1CCC=C[C@@H]1c1ccco1

conformer	shape	relative energy (kcal/mol)
1	F1-C2-C4-C5 -176°; C8-C9-C10-C11 -28°	0.00
2	F1-C2-C4-C5 46°; C8-C9-C10-C11 -30°	0.98
3	F1-C2-C4-C5 -54°; C8-C9-C10-C11 -18°	2.24
4	F1-C2-C4-C5 58°; C8-C9-C10-C11 -33°	2.33
5	F1-C2-C4-C5 175°; C8-C9-C10-C11 124°	2.37